Computed reaction enthalpies from bond strengths (gas phase, 298.15 K, bond dissociation enthalpies in kJ/mol, ±2 kJ/mol)

CC(=O)OCCCCCS(C)(=O)=O + BrBr → CC(=O)OBr + CS(=O)(=O)CCCCCBr; broken O-C in CC(=O)OCCCCCS(C)(=O)=O 377, Br-Br in BrBr 192; formed O-Br in CC(=O)OBr 178, C-Br in CS(=O)(=O)CCCCCBr 299; ΔH 569 - 477 = 92 kJ/mol

COc1cnc(F)nc1 + ClCl → COc1cnc(F)nc1Cl + Cl; broken C-H in COc1cnc(F)nc1 447, Cl-Cl in ClCl 242; formed C-Cl in COc1cnc(F)nc1Cl 378, H-Cl in Cl 431; ΔH 689 - 809 = -120 kJ/mol

NC(=O)N1CCC(CO)CC1=O + OO → O + NC(=O)N1CCC(C(O)O)CC1=O; broken H-C in NC(=O)N1CCC(CO)CC1=O 399, O-O in OO 210; formed H-O in O 496, C-O in NC(=O)N1CCC(C(O)O)CC1=O 419; ΔH 609 - 915 = -306 kJ/mol